Computed positions (Å), molecules relaxed and distorted. Atoms in the order of the SMILES, hydrogens last

CC(C)(C)[C@@H](F)CCl

0.316 eV higher:
atom x y z
C1 0.821 -1.180 -1.253
C2 0.173 -0.053 -0.433
C3 -1.107 0.433 -1.145
C4 1.148 1.086 -0.260
C5 -0.222 -0.708 0.895
F6 0.922 -1.211 1.522
C7 -0.783 0.299 1.943
Cl8 -1.407 -0.545 3.359
H9 0.135 -1.994 -1.455
H10 1.688 -1.608 -0.788
H11 1.080 -0.789 -2.267
H12 -1.496 1.329 -0.606
H13 -0.824 0.741 -2.143
H14 -1.831 -0.311 -1.240
H15 2.086 0.738 0.298
H16 1.475 1.459 -1.231
H17 0.720 1.952 0.247
H18 -0.921 -1.471 0.713
H19 -0.050 0.984 2.226
H20 -1.641 0.822 1.508

Relaxed:
atom x y z
C1 0.809 -1.166 -1.275
C2 0.175 -0.063 -0.428
C3 -1.083 0.443 -1.135
C4 1.175 1.078 -0.250
C5 -0.211 -0.674 0.922
F6 0.921 -1.235 1.507
C7 -0.793 0.304 1.915
Cl8 -1.407 -0.538 3.359
H9 0.112 -1.993 -1.423
H10 1.707 -1.557 -0.803
H11 1.077 -0.771 -2.255
H12 -1.515 1.310 -0.637
H13 -0.833 0.740 -2.153
H14 -1.845 -0.336 -1.192
H15 2.050 0.744 0.304
H16 1.505 1.432 -1.226
H17 0.734 1.926 0.274
H18 -0.917 -1.492 0.758
H19 -0.033 1.003 2.253
H20 -1.628 0.845 1.485

OB(O)CP

1.682 eV higher:
atom x y z
O1 1.726 0.586 -0.360
B2 0.740 -0.104 -0.690
O3 0.389 -0.113 -1.973
C4 -0.325 -0.527 0.454
P5 -1.489 0.583 1.157
H6 1.779 0.551 0.610
H7 -0.218 -0.775 -2.251
H8 -0.963 -1.529 0.214
H9 0.340 -1.194 1.251
H10 -1.579 1.123 -0.180
H11 -0.655 1.543 1.439

Relaxed:
atom x y z
O1 1.832 0.552 -0.340
B2 0.690 -0.133 -0.630
O3 0.414 -0.237 -1.961
C4 -0.260 -0.716 0.485
P5 -1.441 0.562 1.152
H6 2.003 0.620 0.598
H7 -0.383 -0.733 -2.140
H8 -0.875 -1.542 0.125
H9 0.290 -1.096 1.348
H10 -1.788 1.162 -0.081
H11 -0.482 1.560 1.444

FC(F)(F)c1ccc(-c2nccc(Br)n2)cc1

0.437 eV higher:
atom x y z
F1 -2.730 -3.052 -2.503
C2 -2.187 -1.943 -2.967
F3 -3.125 -1.146 -3.492
F4 -1.412 -2.295 -4.025
C5 -1.344 -1.159 -1.947
C6 -0.051 -1.517 -1.765
C7 0.696 -0.922 -0.742
C8 0.103 0.037 0.087
C9 0.849 0.687 1.130
N10 2.145 0.392 1.256
C11 2.790 1.038 2.220
C12 2.247 1.935 3.030
C13 0.896 2.237 2.799
Br14 0.024 3.524 3.830
N15 0.233 1.574 1.901
C16 -1.248 0.346 -0.149
C17 -1.976 -0.222 -1.141
H18 0.412 -2.298 -2.344
H19 1.729 -1.187 -0.600
H20 3.879 0.707 2.353
H21 2.813 2.432 3.826
H22 -1.731 1.101 0.495
H23 -3.015 -0.004 -1.333

Relaxed:
atom x y z
F1 -2.759 -3.037 -2.507
C2 -2.171 -1.934 -2.994
F3 -3.144 -1.162 -3.488
F4 -1.409 -2.324 -4.022
C5 -1.372 -1.225 -1.941
C6 -0.037 -1.562 -1.743
C7 0.689 -0.936 -0.742
C8 0.084 0.029 0.067
C9 0.864 0.701 1.129
N10 2.146 0.357 1.271
C11 2.826 0.981 2.232
C12 2.258 1.940 3.057
C13 0.919 2.208 2.810
Br14 0.027 3.495 3.864
N15 0.216 1.615 1.872
C16 -1.257 0.359 -0.139
C17 -1.983 -0.266 -1.140
H18 0.432 -2.305 -2.372
H19 1.726 -1.182 -0.577
H20 3.866 0.703 2.345
H21 2.814 2.441 3.832
H22 -1.716 1.109 0.487
H23 -3.019 -0.007 -1.304